Calculated vibrations (isolated molecules, harmonic)

CP(C)[C@@H](C=O)/C=C\[Si](C)(C)C, C9H19OPSi:

Vibrational wavenumbers, cm⁻¹: 36, 45, 50, 73, 92, 107, 150, 157, 172, 175, 184, 188, 200, 206, 213, 221, 248, 256, 272, 292, 337, 434, 474, 536, 615, 679, 686, 692, 697, 702, 709, 732, 755, 782, 790, 831, 864, 865, 877, 878, 902, 970, 1005, 1020, 1068, 1082, 1163, 1226, 1265, 1288, 1292, 1300, 1319, 1335, 1396, 1417, 1457, 1458, 1462, 1463, 1467, 1470, 1471, 1475, 1478, 1479, 1640, 1761, 2932, 3025, 3026, 3027, 3028, 3032, 3077, 3098, 3106, 3107, 3110, 3112, 3113, 3114, 3116, 3120, 3121, 3132, 3132
Zero-point energy: 161.4 kcal/mol
Entropy at 298.15 K (vibrations below 60 cm^-1 counted as 60): 568.4 J/(mol K)
Rotational constants (GHz): 1.015, 0.430, 0.373

CP(C)[C@@H](C=O)/C=C/c1ccc(C#N)cc1, C13H14NOP:

Vibrational wavenumbers, cm⁻¹: 15, 36, 52, 68, 74, 89, 140, 144, 184, 197, 208, 222, 244, 262, 276, 291, 319, 378, 406, 414, 470, 511, 550, 556, 627, 655, 696, 713, 732, 740, 752, 829, 836, 848, 855, 867, 883, 908, 953, 973, 974, 989, 1001, 1013, 1037, 1128, 1130, 1158, 1197, 1224, 1239, 1259, 1312, 1316, 1328, 1331, 1344, 1384, 1415, 1444, 1463, 1470, 1476, 1482, 1547, 1603, 1656, 1694, 1764, 2278, 2950, 3028, 3032, 3048, 3119, 3122, 3126, 3129, 3136, 3181, 3182, 3196, 3210, 3212
Zero-point energy: 147.7 kcal/mol
Entropy at 298.15 K (vibrations below 60 cm^-1 counted as 60): 555.3 J/(mol K)
Rotational constants (GHz): 1.086, 0.184, 0.174

CP(C)/C=C/[C@@H](C=O)C(=O)O, C7H11O3P:

Vibrational wavenumbers, cm⁻¹: 28, 44, 71, 84, 112, 129, 156, 199, 221, 225, 248, 276, 322, 341, 402, 499, 530, 608, 651, 683, 731, 767, 791, 816, 828, 851, 896, 924, 966, 987, 998, 1046, 1120, 1152, 1226, 1267, 1303, 1313, 1324, 1332, 1380, 1436, 1468, 1469, 1478, 1483, 1657, 1779, 1828, 2953, 3030, 3033, 3069, 3116, 3122, 3123, 3128, 3130, 3183, 3770
Zero-point energy: 107.4 kcal/mol
Entropy at 298.15 K (vibrations below 60 cm^-1 counted as 60): 484.7 J/(mol K)
Rotational constants (GHz): 1.771, 0.419, 0.397

CP(C)/C=C/[C@@H](C=O)C(N)=O, C7H12NO2P:

Vibrational wavenumbers, cm⁻¹: 25, 43, 61, 87, 110, 117, 190, 209, 228, 231, 256, 280, 320, 338, 360, 394, 499, 533, 611, 646, 685, 723, 733, 778, 798, 828, 842, 896, 924, 962, 968, 998, 1043, 1102, 1152, 1226, 1232, 1313, 1315, 1330, 1340, 1367, 1401, 1467, 1468, 1478, 1482, 1616, 1663, 1758, 1776, 3006, 3030, 3033, 3037, 3111, 3122, 3124, 3128, 3128, 3172, 3596, 3734
Zero-point energy: 115.0 kcal/mol
Entropy at 298.15 K (vibrations below 60 cm^-1 counted as 60): 489.2 J/(mol K)
Rotational constants (GHz): 1.564, 0.467, 0.409